Reaction enthalpies from bond strengths, computed (isolated molecules, 298.15 K, bond dissociation enthalpies in kJ/mol, ±1.9 kJ/mol)

CCCC(C)(C)O + bromine, BrBr -> hydrogen bromide, Br + CC(C)(O)CCCBr
Broken: H-C in CCCC(C)(C)O 423.8, Br-Br in bromine, BrBr 192.5
Formed: H-Br in hydrogen bromide, Br 364.7, C-Br in CC(C)(O)CCCBr 300.6
ΔH = 616.3 - 665.3 = -49.0 kJ/mol

CSSCC(N)=O + methane, C -> methylamine, CN + CSSCC=O
Broken: N-C in CSSCC(N)=O 415.3, C-H in methane, C 438.0
Formed: N-C in methylamine, CN 352.4, C-H in CSSCC=O 373.6
ΔH = 853.3 - 726.0 = 127.3 kJ/mol

C=CC=[N+](C)[O-] + hydrogen, [H][H] -> ethylene, C=C + C=[N+](C)[O-]
Broken: C-C in C=CC=[N+](C)[O-] 510.4, H-H in hydrogen, [H][H] 435.4
Formed: C-H in ethylene, C=C 462.1, C-H in C=[N+](C)[O-] 478.7
ΔH = 945.8 - 940.8 = 5.0 kJ/mol